## Isomers of C11H14O, calculated (isolated molecules, 298.15 K, ±0.9 kJ/mol)

isomer: ΔH relative to the lowest isomer listed (kJ/mol)
C#CC[C@H]1CC[C@@H](CC=C)C1=O: 3
C#CC[C@H]1CC[C@H](CC=C)C1=O: 0